## Geometry (computed, gas phase, Å, at the energy minimum)

29
C9H14F3NO2
H -1.432 -1.451 -2.599
H 0.089 1.159 3.219
F 2.837 -0.159 2.337
C -0.207 0.371 -2.058
H -1.035 0.979 -2.420
H -2.134 0.802 3.388
H 0.912 1.220 1.639
O 0.675 -0.673 2.453
F 2.186 -2.033 3.180
O -2.266 0.174 -0.247
C -2.216 0.273 2.442
C -1.192 0.451 0.245
C 0.988 0.447 -3.033
C 0.187 0.687 2.245
H 0.143 -1.771 -1.846
H -3.121 0.575 1.928
H -0.261 -0.456 -4.586
N -1.069 0.619 1.614
C 0.395 -0.771 -3.776
H 1.138 1.371 -3.589
H 1.085 -1.523 -4.149
C 1.870 -0.759 3.046
H 1.917 0.181 -2.527
C -0.411 -1.094 -2.498
C 0.052 0.663 -0.598
H -2.262 -0.800 2.632
F 1.884 -0.191 4.259
H 0.853 0.015 -0.233
H 0.395 1.694 -0.470
SMILES: CN(COC(F)(F)F)C(=O)CC1CCC1

29
C11H14FNO2
C -1.868 -2.260 0.207
H -2.427 -3.163 0.445
C -1.215 0.786 1.939
H 0.145 0.336 -1.747
N -1.377 0.987 0.508
H -0.252 0.333 2.164
C -2.058 0.167 -0.342
H -1.270 1.756 2.431
C 1.125 0.240 -1.303
H -0.756 2.108 -1.109
H 1.712 -1.318 -2.642
C 3.665 -0.055 -0.188
O 0.746 2.013 0.336
C -0.614 2.088 -0.033
C 1.521 1.035 -0.233
H 3.969 -1.591 -1.664
H -0.955 3.020 0.414
O -2.088 0.362 -1.551
F -0.875 -2.117 1.167
H -1.381 -2.372 -0.761
H -1.997 0.151 2.334
H 4.648 -0.162 0.249
H 3.066 1.518 1.159
C 2.788 0.886 0.328
H -3.183 -0.903 1.213
C 2.020 -0.703 -1.808
C 3.285 -0.857 -1.262
C -2.774 -1.047 0.216
H -3.598 -1.238 -0.469
SMILES: CN(COc1ccccc1)C(=O)CCF